Reaction enthalpies from bond strengths, computed (isolated molecules, 298.15 K, bond dissociation enthalpies in kJ/mol, from a machine-learned potential, ±1.8 kJ/mol)

C=CCCF + O -> C=C(O)CCF + [H][H]; broken C-H in C=CCCF 452.6, O-H in O 496.4; formed C-O in C=C(O)CCF 459.0, H-H in [H][H] 435.4; ΔH 949.0 - 894.4 = 54.6 kJ/mol